## Conformers of C=C[C@H](C[C@H](C=C)C(C)=O)c1ccc(N)cc1, calculated (isolated molecules, atoms numbered as in the SMILES, hydrogens last, machine-learned potential, ±0.004 eV)

| conformer | shape | ΔE (eV) |
| --- | --- | --- |
| 1 | C1-C2-C3-C4 131°; C2-C3-C4-C5 178°; C3-C4-C5-C6 -152°; C4-C5-C6-C7 123°; C4-C5-C8-C9 -135° | 0.000 |
| 2 | C1-C2-C3-C4 2°; C2-C3-C4-C5 178°; C3-C4-C5-C6 -65°; C4-C5-C6-C7 127°; C4-C5-C8-C9 -156° | 0.009 |
| 3 | C1-C2-C3-C4 11°; C2-C3-C4-C5 70°; C3-C4-C5-C6 -173°; C4-C5-C6-C7 124°; C4-C5-C8-C9 -154° | 0.049 |
| 4 | C1-C2-C3-C4 -113°; C2-C3-C4-C5 178°; C3-C4-C5-C6 -64°; C4-C5-C6-C7 128°; C4-C5-C8-C9 58° | 0.089 |
| 5 | C1-C2-C3-C4 114°; C2-C3-C4-C5 -54°; C3-C4-C5-C6 -153°; C4-C5-C6-C7 126°; C4-C5-C8-C9 -151° | 0.091 |